## Conformers (calculated, isolated molecules, atoms numbered as in the SMILES, hydrogens last, from a machine-learned potential, ±0.1 kcal/mol)

### CN[C@H](C)[C@H]1CCN(C(=O)Oc2cncnn2)C1

| conformer | shape | relative energy (kcal/mol) |
| --- | --- | --- |
| 1 | C1-N2-C3-C4 -68°; N2-C3-C5-C6 -174°; C7-N8-C9-O10 -3°; N8-C9-O11-C12 180°; C9-O11-C12-C13 -52° | 0.00 |
| 2 | C1-N2-C3-C4 -67°; N2-C3-C5-C6 -173°; C7-N8-C9-O10 180°; N8-C9-O11-C12 -180°; C9-O11-C12-C13 50° | 0.10 |
| 3 | C1-N2-C3-C4 -76°; N2-C3-C5-C6 -58°; C7-N8-C9-O10 178°; N8-C9-O11-C12 180°; C9-O11-C12-C13 51° | 0.87 |
| 4 | C1-N2-C3-C4 -146°; N2-C3-C5-C6 -179°; C7-N8-C9-O10 -4°; N8-C9-O11-C12 -180°; C9-O11-C12-C13 -53° | 0.93 |
| 5 | C1-N2-C3-C4 -72°; N2-C3-C5-C6 -176°; C7-N8-C9-O10 4°; N8-C9-O11-C12 180°; C9-O11-C12-C13 53° | 1.00 |

### CN[C@H](C)N(C(F)(F)F)S(=O)(=O)c1nnns1

| conformer | shape | relative energy (kcal/mol) |
| --- | --- | --- |
| 1 | C1-N2-C3-C4 -155°; N2-C3-N5-C6 50°; C3-N5-C6-F7 -92°; C3-N5-S10-O11 9°; N5-S10-C13-N14 52° | 0.00 |
| 2 | C1-N2-C3-C4 -85°; N2-C3-N5-C6 49°; C3-N5-C6-F7 -101°; C3-N5-S10-O11 -46°; N5-S10-C13-N14 -76° | 0.48 |
| 3 | C1-N2-C3-C4 -140°; N2-C3-N5-C6 -118°; C3-N5-C6-F7 -60°; C3-N5-S10-O11 36°; N5-S10-C13-N14 -48° | 0.69 |
| 4 | C1-N2-C3-C4 71°; N2-C3-N5-C6 95°; C3-N5-C6-F7 110°; C3-N5-S10-O11 32°; N5-S10-C13-N14 51° | 1.23 |
| 5 | C1-N2-C3-C4 -82°; N2-C3-N5-C6 -105°; C3-N5-C6-F7 -167°; C3-N5-S10-O11 7°; N5-S10-C13-N14 -52°; hydrogen bond N2-H···O11 2.30 Å | 1.92 |

### CN[C@H](C)N(C)[C@H]1CCCS[C@H]1C(=O)OC

| conformer | shape | relative energy (kcal/mol) |
| --- | --- | --- |
| 1 | C1-N2-C3-C4 -166°; N2-C3-N5-C6 63°; C3-N5-C7-C8 37°; S11-C12-C13-O14 67°; C12-C13-O15-C16 180°; N5 on C7 equatorial; C13 on C12 axial | 0.00 |
| 2 | C1-N2-C3-C4 -162°; N2-C3-N5-C6 75°; C3-N5-C7-C8 -47°; S11-C12-C13-O14 81°; C12-C13-O15-C16 175°; N5 on C7 equatorial; C13 on C12 axial | 1.41 |
| 3 | C1-N2-C3-C4 -72°; N2-C3-N5-C6 -75°; C3-N5-C7-C8 159°; S11-C12-C13-O14 -117°; C12-C13-O15-C16 -180°; N5 on C7 equatorial; C13 on C12 axial | 2.12 |
| 4 | C1-N2-C3-C4 -68°; N2-C3-N5-C6 64°; C3-N5-C7-C8 41°; S11-C12-C13-O14 -111°; C12-C13-O15-C16 180°; N5 on C7 equatorial; C13 on C12 axial | 2.41 |
| 5 | C1-N2-C3-C4 53°; N2-C3-N5-C6 153°; C3-N5-C7-C8 -64°; S11-C12-C13-O14 86°; C12-C13-O15-C16 175°; N5 on C7 equatorial; C13 on C12 axial | 3.43 |

### CN[C@H](C)N(C)[C@H]1CCCS[C@@H]1C(=O)OC

| conformer | shape | relative energy (kcal/mol) |
| --- | --- | --- |
| 1 | C1-N2-C3-C4 -69°; N2-C3-N5-C6 -165°; C3-N5-C7-C8 94°; S11-C12-C13-O14 -62°; C12-C13-O15-C16 179°; N5 on C7 equatorial; C13 on C12 equatorial | 0.00 |
| 2 | C1-N2-C3-C4 -165°; N2-C3-N5-C6 -146°; C3-N5-C7-C8 94°; S11-C12-C13-O14 114°; C12-C13-O15-C16 173°; N5 on C7 equatorial; C13 on C12 equatorial | 0.35 |
| 3 | C1-N2-C3-C4 53°; N2-C3-N5-C6 -63°; C3-N5-C7-C8 77°; S11-C12-C13-O14 -57°; C12-C13-O15-C16 178°; N5 on C7 equatorial; C13 on C12 equatorial | 1.09 |
| 4 | C1-N2-C3-C4 -177°; N2-C3-N5-C6 50°; C3-N5-C7-C8 120°; S11-C12-C13-O14 -74°; C12-C13-O15-C16 -178°; N5 on C7 equatorial; C13 on C12 equatorial | 1.83 |
| 5 | C1-N2-C3-C4 45°; N2-C3-N5-C6 174°; C3-N5-C7-C8 -33°; S11-C12-C13-O14 107°; C12-C13-O15-C16 -180°; N5 on C7 equatorial; C13 on C12 equatorial | 1.96 |

### CN[C@H](C)N(C)[C@@H]1CCCS[C@H]1C(=O)OC

| conformer | shape | relative energy (kcal/mol) |
| --- | --- | --- |
| 1 | C1-N2-C3-C4 -82°; N2-C3-N5-C6 46°; C3-N5-C7-C8 48°; S11-C12-C13-O14 86°; C12-C13-O15-C16 176° | 0.00 |
| 2 | C1-N2-C3-C4 -164°; N2-C3-N5-C6 71°; C3-N5-C7-C8 -165°; S11-C12-C13-O14 86°; C12-C13-O15-C16 175° | 0.39 |
| 3 | C1-N2-C3-C4 -176°; N2-C3-N5-C6 43°; C3-N5-C7-C8 -77°; S11-C12-C13-O14 -137°; C12-C13-O15-C16 180°; N5 on C7 axial; C13 on C12 axial | 1.27 |
| 4 | C1-N2-C3-C4 -159°; N2-C3-N5-C6 -146°; C3-N5-C7-C8 -63°; S11-C12-C13-O14 153°; C12-C13-O15-C16 -176°; N5 on C7 axial; C13 on C12 axial | 1.63 |

### CN[C@H](C)OC(=O)[C@H](C)[C@@]1(/C=N\c2ncn[nH]2)CCN(CO)C1

| conformer | shape | relative energy (kcal/mol) |
| --- | --- | --- |
| 1 | C1-N2-C3-C4 -176°; N2-C3-O5-C6 60°; C3-O5-C6-O7 -2°; O5-C6-C8-C9 -117°; C6-C8-C10-C11 75°; hydrogen bond N17-H···O7 2.01 Å; hydrogen bond O22-H···N14 2.13 Å | 0.00 |
| 2 | C1-N2-C3-C4 62°; N2-C3-O5-C6 -69°; C3-O5-C6-O7 -2°; O5-C6-C8-C9 -70°; C6-C8-C10-C11 -172° | 0.93 |
| 3 | C1-N2-C3-C4 60°; N2-C3-O5-C6 -70°; C3-O5-C6-O7 1°; O5-C6-C8-C9 -139°; C6-C8-C10-C11 -61°; hydrogen bond O22-H···N14 2.03 Å | 1.44 |
| 4 | C1-N2-C3-C4 60°; N2-C3-O5-C6 -155°; C3-O5-C6-O7 -1°; O5-C6-C8-C9 -115°; C6-C8-C10-C11 -49° | 2.36 |
| 5 | C1-N2-C3-C4 59°; N2-C3-O5-C6 -155°; C3-O5-C6-O7 -1°; O5-C6-C8-C9 -82°; C6-C8-C10-C11 -47° | 3.35 |